Relaxed molecules: calculated positions (Å); atoms in no particular order

11
C3H3N3O2
O -1.441 0.546 0.336
H -0.174 -0.660 2.220
H 0.023 -1.793 -0.168
H 1.449 -0.774 -0.409
C 0.498 -0.847 0.110
N -1.509 2.612 -2.201
C -0.451 0.249 -0.287
N -0.848 1.790 -1.823
N -0.043 0.888 -1.485
C 0.714 -0.878 1.608
O 1.782 -1.133 2.102

Bonds of each atom but hydrogen, with their lengths:
O1: C7 1.207
C5: H3 1.094, H4 1.086, C7 1.503, C10 1.514
N6: N8 1.120
C7: O1 1.207, C5 1.503, N9 1.418
N8: N6 1.120, N9 1.255
N9: C7 1.418, N8 1.255
C10: H2 1.100, C5 1.514, O11 1.204
O11: C10 1.204

Double bonds: O1=C7, N6=N8, N8=N9, C10=O11

SMILES: [N-]=[N+]=NC(=O)CC=O

Atoms in the order of the SMILES: N6, N8, N9, C7, O1, C5, C10, O11


25
C10H8F3NO3
C 1.344 -1.524 1.751
O 2.449 -1.467 0.841
H 1.010 -0.629 -2.405
C -1.367 2.286 -1.923
C -0.636 1.858 -0.822
C -1.713 -0.893 2.358
O -0.687 -0.141 1.926
H -2.052 3.119 -1.831
F -2.410 -0.183 3.220
C 2.289 -0.453 -0.048
N -1.284 1.724 -3.130
H 1.200 1.077 0.915
F -2.519 -1.272 1.367
H -0.379 0.255 -4.245
H 1.135 -2.567 1.963
C 0.332 0.191 -2.222
H 1.598 -1.001 2.673
H -0.338 -1.458 0.367
C 0.215 -0.794 1.031
C 0.235 0.782 -0.966
C 0.968 0.255 0.230
H -0.750 2.353 0.133
O 3.098 -0.203 -0.886
C -0.442 0.697 -3.259
F -1.296 -2.013 2.964

Bonds of each atom but hydrogen, with their lengths:
C1: O2 1.433, H15 1.085, H17 1.090, C19 1.525
O2: C1 1.433, C10 1.358
C4: C5 1.389, H8 1.082, N11 1.334
C5: C4 1.389, C20 1.392, H22 1.082
C6: O7 1.343, F9 1.316, F13 1.332, F25 1.340
O7: C6 1.343, C19 1.429
F9: C6 1.316
C10: O2 1.358, C21 1.524, O23 1.191
N11: C4 1.334, C24 1.334
F13: C6 1.332
C16: H3 1.080, C20 1.391, C24 1.389
C19: C1 1.525, O7 1.429, H18 1.090, C21 1.520
C20: C5 1.392, C16 1.391, C21 1.498
C21: C10 1.524, H12 1.095, C19 1.520, C20 1.498
O23: C10 1.191
C24: N11 1.334, H14 1.082, C16 1.389
F25: C6 1.340

Double bond: C10=O23
Aromatic bonds: C4:C5, C4:N11, C5:C20, N11:C24, C16:C20, C16:C24

C19 [C@@H]: H18, O7, C21 clockwise seen from C1

SMILES: O=C1OC[C@@H](OC(F)(F)F)[C@@H]1c1ccncc1

Atoms in the order of the SMILES: O23, C10, O2, C1, C19, O7, C6, F9, F25, F13, C21, C20, C16, C24, N11, C4, C5